**Enthalpies of isomers (computed, gas phase, 298.15 K)**

C9H16O3S (±0.2 kcal/mol):

isomer,relative enthalpy (kcal/mol)
COC(=O)S[C@@H]1CCCC[C@H]1OC,0.3
COC(=O)S[C@@H]1CCCC[C@@H]1OC,0.0

C11H9F3O3 (±0.3 kcal/mol):

isomer,relative enthalpy (kcal/mol)
CC(=O)Oc1cccc(/C=C/OC(F)(F)F)c1,0.2
CC(=O)Oc1cccc(/C=C\OC(F)(F)F)c1,0.0

C7H12O3 (±0.2 kcal/mol):

isomer,relative enthalpy (kcal/mol)
CC[C@@H]1C[C@H](C(=O)O)CO1,0.6
CC[C@@H]1C[C@@H](C(=O)O)CO1,0.0

C13H14O4 (±0.3 kcal/mol):

isomer,relative enthalpy (kcal/mol)
CC(=O)OCC(=O)/C=C(\O)c1ccc(C)cc1,0.0
CC(=O)OCC(=O)/C=C(/O)c1ccc(C)cc1,12.2

C7H8O3 (±0.2 kcal/mol):

isomer,relative enthalpy (kcal/mol)
C#CCC(=O)/C=C/C(O)O,0.0
C#CCC(=O)/C=C\C(O)O,0.7

C9H13NO (±0.5 kcal/mol):

isomer,relative enthalpy (kcal/mol)
C=C(C)/N=C/C=C/CC(C)=O,0.0
C=C[C@@H](O/C=C/C#N)C(C)C,4.0

C6H8N2O3S (±0.2 kcal/mol):

isomer,relative enthalpy (kcal/mol)
CS[C@@H]1C(=O)NC(=O)[C@H]1C(N)=O,0.0
CS[C@@H]1C(=O)NC(=O)[C@@H]1C(N)=O,3.4

C5H8N2O5 (±0.2 kcal/mol):

isomer,relative enthalpy (kcal/mol)
COCCC(=O)O/N=C/[N+](=O)[O-],0.0
COCCC(=O)O/N=C\[N+](=O)[O-],1.1